Calculated bond lengths and angles of CC(=O)NCO[C@]12C[C@H]3CC[C@H](C(F)F)C[C@]31CCO2 (isolated molecules, atoms numbered as in the SMILES, hydrogens last)

bond: length (Å)
C1-C2: 1.508
C2=O3: 1.216
C2-N4: 1.368
N4-C5: 1.429
C5-O6: 1.416
O6-C7: 1.431
C7-C8: 1.548
C8-C9: 1.584
C9-C10: 1.516
C10-C11: 1.525
C11-C12: 1.529
C12-C13: 1.510
C13-F14: 1.363
C13-F15: 1.364
C12-C16: 1.530
C16-C17: 1.548
C17-C18: 1.525
C18-C19: 1.578
C19-O20: 1.473
C17-C7: 1.502
O20-C7: 1.397
C17-C9: 1.572

angle: value (degrees)
C1-C2-O3: 122.3
C1-C2-N4: 115.5
O3-C2-N4: 122.2
C2-N4-C5: 120.5
N4-C5-O6: 109.2
C5-O6-C7: 111.6
O6-C7-C8: 105.5
O6-C7-C17: 108.9
O6-C7-O20: 107.6
C8-C7-C17: 90.3
C8-C7-O20: 135.8
C17-C7-O20: 105.6
C7-C8-C9: 83.8
C8-C9-C10: 120.1